Conformers of COC(=O)c1ncc2cnnnc2c1N, calculated (isolated molecules, atoms numbered as in the SMILES, hydrogens last, ±0.4 kJ/mol)

conformer: shape | ΔE (kJ/mol)
1: C1-O2-C3-O4 0°; O2-C3-C5-N6 0°; C13-C14-N15-H21 -180°; hydrogen bond N15-H···O4 1.95 Å | 0.00
2: C1-O2-C3-O4 1°; O2-C3-C5-N6 -180°; C13-C14-N15-H21 -1° | 17.70
3: C1-O2-C3-O4 158°; O2-C3-C5-N6 -23°; C13-C14-N15-H21 -3°; hydrogen bond N15-H···O4 1.95 Å | 33.76